Conformers, calculated (isolated molecules, atoms numbered as in the SMILES, hydrogens last, machine-learned potential, ±0.4 kJ/mol)

CCCCOc1nc(C(F)(F)F)nc(N)c1O

| conformer | shape | energy above the lowest (kJ/mol) |
| --- | --- | --- |
| 1 | C1-C2-C3-C4 -178°; C2-C3-C4-O5 180°; C3-C4-O5-C6 80°; C4-O5-C6-N7 3°; N7-C8-C9-F10 -153° | 0.00 |
| 2 | C1-C2-C3-C4 179°; C2-C3-C4-O5 180°; C3-C4-O5-C6 180°; C4-O5-C6-N7 0°; N7-C8-C9-F10 -89° | 0.63 |
| 3 | C1-C2-C3-C4 58°; C2-C3-C4-O5 60°; C3-C4-O5-C6 -179°; C4-O5-C6-N7 0°; N7-C8-C9-F10 152° | 1.77 |
| 4 | C1-C2-C3-C4 67°; C2-C3-C4-O5 178°; C3-C4-O5-C6 82°; C4-O5-C6-N7 1°; N7-C8-C9-F10 35° | 2.32 |
| 5 | C1-C2-C3-C4 65°; C2-C3-C4-O5 176°; C3-C4-O5-C6 -180°; C4-O5-C6-N7 0°; N7-C8-C9-F10 89° | 3.04 |

CS[N@@]1C[C@@H]1c1ccc(N)cc1

| conformer | shape | energy above the lowest (kJ/mol) |
| --- | --- | --- |
| 1 | C1-S2-N3-C4 -164°; C4-C5-C6-C7 137°; C8-C9-N10-H21 -27° | 0.00 |
| 2 | C1-S2-N3-C4 100°; C4-C5-C6-C7 129°; C8-C9-N10-H21 -156° | 1.64 |
| 3 | C1-S2-N3-C4 -37°; C4-C5-C6-C7 130°; C8-C9-N10-H21 -157° | 8.58 |

CS[N@@]1C[C@H]1c1ccc(N)cc1

| conformer | shape | energy above the lowest (kJ/mol) |
| --- | --- | --- |
| 1 | C1-S2-N3-C4 -156°; C4-C5-C6-C7 180°; C8-C9-N10-H21 -157° | 0.00 |
| 2 | C1-S2-N3-C4 113°; C4-C5-C6-C7 151°; C8-C9-N10-H21 -27° | 1.98 |
| 3 | C1-S2-N3-C4 112°; C4-C5-C6-C7 -31°; C8-C9-N10-H21 -157° | 2.48 |
| 4 | C1-S2-N3-C4 -23°; C4-C5-C6-C7 137°; C8-C9-N10-H21 157° | 6.81 |

O=CN1[C@@H](S)C[C@@]2([N+](=O)[O-])CCCCCO[C@@H]12

| conformer | shape | energy above the lowest (kJ/mol) |
| --- | --- | --- |
| 1 | O1-C2-N3-C4 179°; N3-C4-S5-H20 59°; C6-C7-N8-O9 43° | 0.00 |
| 2 | O1-C2-N3-C4 -6°; N3-C4-S5-H20 -68°; C6-C7-N8-O9 47° | 1.93 |
| 3 | O1-C2-N3-C4 -5°; N3-C4-S5-H20 66°; C6-C7-N8-O9 49° | 5.59 |
| 4 | O1-C2-N3-C4 174°; N3-C4-S5-H20 -155°; C6-C7-N8-O9 -136° | 6.16 |
| 5 | O1-C2-N3-C4 -179°; N3-C4-S5-H20 -88°; C6-C7-N8-O9 35° | 6.93 |

O=CN1[C@H](S)C[C@]2([N+](=O)[O-])CCCCCO[C@@H]12

| conformer | shape | energy above the lowest (kJ/mol) |
| --- | --- | --- |
| 1 | O1-C2-N3-C4 4°; N3-C4-S5-H20 67°; C6-C7-N8-O9 54° | 0.00 |
| 2 | O1-C2-N3-C4 169°; N3-C4-S5-H20 -63°; C6-C7-N8-O9 59° | 6.11 |
| 3 | O1-C2-N3-C4 168°; N3-C4-S5-H20 88°; C6-C7-N8-O9 -118° | 6.36 |
| 4 | O1-C2-N3-C4 6°; N3-C4-S5-H20 68°; C6-C7-N8-O9 80° | 8.62 |

CN(C)C[C@@H]1[C@@H](C(=O)OC2CCCCCC2)CCC[C@@H]1N(C)C

| conformer | shape | energy above the lowest (kJ/mol) |
| --- | --- | --- |
| 1 | C1-N2-C4-C5 -66°; N2-C4-C5-C6 -49°; C5-C6-C7-O8 -19°; C6-C7-O9-C10 178°; C7-O9-C10-C11 -153°; C4 on C5 axial; C7 on C6 axial; N21 on C20 equatorial | 0.00 |
| 2 | C1-N2-C4-C5 -158°; N2-C4-C5-C6 -170°; C5-C6-C7-O8 40°; C6-C7-O9-C10 -174°; C7-O9-C10-C11 -155°; C4 on C5 equatorial; C7 on C6 equatorial; N21 on C20 axial | 12.51 |
| 3 | C1-N2-C4-C5 172°; N2-C4-C5-C6 -54°; C5-C6-C7-O8 10°; C6-C7-O9-C10 -177°; C7-O9-C10-C11 82° | 18.43 |
| 4 | C1-N2-C4-C5 179°; N2-C4-C5-C6 -172°; C5-C6-C7-O8 -11°; C6-C7-O9-C10 179°; C7-O9-C10-C11 -156°; C4 on C5 axial; C7 on C6 axial; N21 on C20 equatorial | 22.78 |
| 5 | C1-N2-C4-C5 -65°; N2-C4-C5-C6 -49°; C5-C6-C7-O8 -2°; C6-C7-O9-C10 180°; C7-O9-C10-C11 -148°; C4 on C5 axial; C7 on C6 axial; N21 on C20 equatorial | 24.72 |